## Calculated conformers (isolated molecules, atoms numbered as in the SMILES, hydrogens last, ±0.4 kJ/mol)

### COC(=O)/C(=C\c1cccnc1)Cc1[nH]nc2cccnc12

conformer: shape, ΔE (kJ/mol)
1: C1-O2-C3-O4 -6°; O2-C3-C5-C6 -37°; C5-C6-C7-C8 140°; C3-C5-C13-C14 84°; C5-C13-C14-N15 -65°; hydrogen bond N15-H···O4 2.08 Å, 0.0
2: C1-O2-C3-O4 4°; O2-C3-C5-C6 40°; C5-C6-C7-C8 40°; C3-C5-C13-C14 -85°; C5-C13-C14-N15 63°; hydrogen bond N15-H···O4 2.07 Å, 1.3
3: C1-O2-C3-O4 -3°; O2-C3-C5-C6 -25°; C5-C6-C7-C8 138°; C3-C5-C13-C14 -63°; C5-C13-C14-N15 77°; hydrogen bond N15-H···O4 2.20 Å, 2.7

### COC(=O)/C(=C\c1nncs1)c1cc(CCO)ccc1OC

1: C1-O2-C3-O4 -4°; O2-C3-C5-C6 146°; C5-C6-C7-N8 -168°; C3-C5-C12-C13 131°; C13-C14-C15-C16 -93°, 0.0
2: C1-O2-C3-O4 8°; O2-C3-C5-C6 57°; C5-C6-C7-N8 27°; C3-C5-C12-C13 -135°; C13-C14-C15-C16 -82°, 3.6
3: C1-O2-C3-O4 11°; O2-C3-C5-C6 77°; C5-C6-C7-N8 10°; C3-C5-C12-C13 23°; C13-C14-C15-C16 82°, 7.0
4: C1-O2-C3-O4 11°; O2-C3-C5-C6 73°; C5-C6-C7-N8 15°; C3-C5-C12-C13 25°; C13-C14-C15-C16 93°, 7.7
5: C1-O2-C3-O4 10°; O2-C3-C5-C6 90°; C5-C6-C7-N8 -7°; C3-C5-C12-C13 -18°; C13-C14-C15-C16 -90°, 11.2